**Calculated reaction enthalpies from bond strengths (isolated molecules, 298.15 K, bond dissociation enthalpies in kJ/mol, from a machine-learned potential, ±3 kJ/mol)**

C=Cc1nc(NC(C)=O)cc([N+](=O)[O-])n1 + [H][H] -> CC(N)=O + C=Cc1nccc([N+](=O)[O-])n1
Broken: N-C in C=Cc1nc(NC(C)=O)cc([N+](=O)[O-])n1 471, H-H in [H][H] 435
Formed: N-H in CC(N)=O 467, C-H in C=Cc1nccc([N+](=O)[O-])n1 451
ΔH = 906 - 918 = -12 kJ/mol